# Calculated reaction enthalpies from bond strengths (isolated molecules, 298.15 K, bond dissociation enthalpies in kcal/mol, ±0.5 kcal/mol)

CCN1CCOC(CO)C1 + hydrogen chloride (Cl) -> CC(Cl)N1CCOC(CO)C1 + hydrogen ([H][H])
Broken: C-H in CCN1CCOC(CO)C1 92.6, Cl-H in hydrogen chloride (Cl) 103.0
Formed: C-Cl in CC(Cl)N1CCOC(CO)C1 83.2, H-H in hydrogen ([H][H]) 104.1
ΔH = 195.6 - 187.3 = 8.3 kcal/mol

CSc1cccnc1S + ammonia (N) -> methylamine (CN) + Sc1cccnc1S
Broken: C-S in CSc1cccnc1S 66.5, N-H in ammonia (N) 107.2
Formed: C-N in methylamine (CN) 84.2, S-H in Sc1cccnc1S 79.9
ΔH = 173.7 - 164.1 = 9.6 kcal/mol

CC(CF)=NO + water (O) -> CC(O)=NO + fluoromethane (CF)
Broken: C-C in CC(CF)=NO 96.6, O-H in water (O) 118.6
Formed: C-O in CC(O)=NO 112.7, C-H in fluoromethane (CF) 101.0
ΔH = 215.2 - 213.7 = 1.5 kcal/mol

C#CCCCCC=O + hydrogen sulfide (S) -> C#CCCC(S)CC=O + hydrogen ([H][H])
Broken: C-H in C#CCCCCC=O 99.8, S-H in hydrogen sulfide (S) 90.9
Formed: C-S in C#CCCC(S)CC=O 74.2, H-H in hydrogen ([H][H]) 104.1
ΔH = 190.7 - 178.3 = 12.4 kcal/mol